Computed electron affinities of radicals (isolated molecules, 298.15 K, machine-learned potential, ±0.5 kcal/mol)

| radical | anion | electron affinity (kcal/mol) |
| --- | --- | --- |
| COC1=C[N]c2cc(F)ccc21 | COc1c[n-]c2cc(F)ccc12 | 50.9 |
| [CH2]S(=O)(=O)c1ccnc(O)c1 | [CH2-]S(=O)(=O)c1ccnc(O)c1 | 62.0 |
| COC1=Cc2cccc(C#N)c2[N]1 | COc1cc2cccc(C#N)c2[n-]1 | 65.7 |
| CS(=O)(=O)c1ccnc([O])c1 | CS(=O)(=O)c1ccnc([O-])c1 | 78.0 |